# Proton affinities, computed (isolated molecules, 298.15 K, ±0.02 eV)

## COCC(=O)NO

{"ion_formed": "COCC(=[OH+])NO", "atom": "O", "proton_affinity_ev": 8.993}

## CS(=O)(=O)NC(C(=O)O)S(C)(=O)=O

{"ion_formed": "CS(=O)(=O)C(NS(C)(=O)=[OH+])C(=O)O", "atom": "O", "proton_affinity_ev": 8.614}
{"ion_formed": "CS(=O)(=O)NC(C(O)=[OH+])S(C)(=O)=O", "atom": "O", "proton_affinity_ev": 8.482}
{"ion_formed": "CS(=O)(=O)NC(C(=O)O)S(C)(=O)=[OH+]", "atom": "O", "proton_affinity_ev": 8.477}

## CN(C)C1CCC(OCc2ccc[nH]2)CC(C(C)(C)C)C1

{"ion_formed": "C[NH+](C)C1CCC(OCc2ccc[nH]2)CC(C(C)(C)C)C1", "atom": "N", "proton_affinity_ev": 10.226}
{"ion_formed": "CN(C)C1CCC([OH+]Cc2ccc[nH]2)CC(C(C)(C)C)C1", "atom": "O", "proton_affinity_ev": 9.168}

## C=C(C)C=CC(=O)OC

{"ion_formed": "C=C(C)C=CC(=[OH+])OC", "atom": "O", "proton_affinity_ev": 8.904}